## Computed bonds broken and formed (isolated molecules, 298.15 K, bond dissociation enthalpies in kcal/mol, from a machine-learned potential, ±0.5 kcal/mol)

CC(N)(O)C(F)(F)F + ammonia (N) -> hydrazine (NN) + CC(O)C(F)(F)F
Broken: N-C in CC(N)(O)C(F)(F)F 87.7, N-H in ammonia (N) 107.2
Formed: N-N in hydrazine (NN) 65.4, C-H in CC(O)C(F)(F)F 95.1
ΔH = 194.9 - 160.5 = 34.4 kcal/mol

CC(N)(O)C(F)F + hydrogen bromide (Br) -> CC(N)(O)Br + FCF
Broken: C-C in CC(N)(O)C(F)F 91.0, Br-H in hydrogen bromide (Br) 87.2
Formed: C-Br in CC(N)(O)Br 70.0, C-H in FCF 101.6
ΔH = 178.2 - 171.6 = 6.6 kcal/mol

CC(N)(O)C1CO1 + hydrogen fluoride (F) -> CC(O)(F)C1CO1 + ammonia (N)
Broken: C-N in CC(N)(O)C1CO1 86.6, F-H in hydrogen fluoride (F) 136.3
Formed: C-F in CC(O)(F)C1CO1 116.6, N-H in ammonia (N) 107.2
ΔH = 222.9 - 223.8 = -0.9 kcal/mol

CC(N)(O)CC#N + chloromethane (CCl) -> methane (C) + N#CCC(N)(O)CCl
Broken: H-C in CC(N)(O)CC#N 103.9, C-Cl in chloromethane (CCl) 83.6
Formed: H-C in methane (C) 104.7, C-Cl in N#CCC(N)(O)CCl 85.6
ΔH = 187.5 - 190.3 = -2.8 kcal/mol

CC(N)(O)CCl + methane (C) -> methylamine (CN) + CC(O)CCl
Broken: N-C in CC(N)(O)CCl 87.8, C-H in methane (C) 104.7
Formed: N-C in methylamine (CN) 84.2, C-H in CC(O)CCl 93.3
ΔH = 192.5 - 177.5 = 15.0 kcal/mol

CC(N)(O)OC(F)(F)F + chloromethane (CCl) -> methylamine (CN) + CC(O)(Cl)OC(F)(F)F
Broken: N-C in CC(N)(O)OC(F)(F)F 91.1, C-Cl in chloromethane (CCl) 83.6
Formed: N-C in methylamine (CN) 84.2, C-Cl in CC(O)(Cl)OC(F)(F)F 80.7
ΔH = 174.7 - 164.9 = 9.8 kcal/mol